## Reaction enthalpies from bond strengths (calculated, isolated molecules, 298.15 K, bond dissociation enthalpies in kcal/mol, machine-learned potential, ±0.6 kcal/mol)

CC(=O)Nc1ccnc(O)c1 + OO (hydrogen peroxide) → Oc1ccnc(O)c1 + CC(=O)NO: ΔH -22.6 kcal/mol
  broken: C-N in CC(=O)Nc1ccnc(O)c1 110.8, O-O in OO (hydrogen peroxide) 50.1
  formed: C-O in Oc1ccnc(O)c1 113.2, N-O in CC(=O)NO 70.3